Relaxed molecules: calculated positions (Å); atoms in the order of the SMILES, hydrogens last

O=C(OO)c1ccco1

Positions:
O1 -0.798 2.213 0.194
C2 -0.985 1.025 0.066
O3 -2.213 0.484 -0.032
O4 -3.206 1.519 0.040
C5 0.066 0.020 0.001
C6 1.417 0.177 0.060
C7 1.963 -1.134 -0.045
C8 0.901 -1.974 -0.159
O9 -0.266 -1.290 -0.134
H10 -2.629 2.306 0.140
H11 1.934 1.112 0.167
H12 3.001 -1.416 -0.037
H13 0.814 -3.040 -0.261

CP(C)C[C@H](C=O)[N+](=O)[O-]

Positions:
C1 -1.344 1.439 -0.817
P2 0.458 1.103 -0.932
C3 0.508 0.434 -2.641
C4 0.560 -0.523 -0.051
C5 0.634 -0.409 1.461
C6 0.956 -1.747 2.122
O7 1.822 -2.462 1.696
N8 -0.671 0.063 2.017
O9 -0.707 1.153 2.563
O10 -1.620 -0.696 1.879
H11 -1.940 0.559 -1.064
H12 -1.611 1.787 0.179
H13 -1.585 2.237 -1.520
H14 1.502 0.042 -2.854
H15 -0.229 -0.356 -2.791
H16 0.307 1.241 -3.344
H17 1.488 -1.006 -0.363
H18 -0.267 -1.182 -0.324
H19 1.373 0.330 1.771
H20 0.368 -2.006 3.016

Cc1ccc([C@H]2CN2)cc1

Positions:
C1 -2.946 -1.487 -1.249
C2 -1.713 -0.769 -0.773
C3 -0.528 -1.472 -0.541
C4 0.617 -0.827 -0.101
C5 0.607 0.550 0.124
C6 1.811 1.255 0.632
C7 2.518 0.797 1.853
N8 3.097 0.548 0.528
C9 -0.568 1.257 -0.108
C10 -1.714 0.604 -0.552
H11 -2.736 -2.069 -2.146
H12 -3.314 -2.176 -0.490
H13 -3.744 -0.784 -1.481
H14 -0.504 -2.541 -0.716
H15 1.536 -1.376 0.054
H16 1.822 2.323 0.451
H17 2.978 1.541 2.489
H18 2.152 -0.088 2.353
H19 3.837 1.213 0.345
H20 -0.590 2.328 0.058
H21 -2.617 1.173 -0.731

O=C1N[C@H]([C@H]2CO2)[C@H]1Cl

Positions:
O1 -0.372 0.944 2.864
C2 0.043 0.611 1.792
N3 0.156 1.236 0.580
C4 0.809 0.132 -0.114
C5 0.061 -0.391 -1.303
C6 -1.390 -0.267 -1.413
O7 -0.517 0.609 -2.140
C8 0.659 -0.679 1.199
Cl9 2.147 -1.216 1.969
H10 -0.094 2.160 0.271
H11 1.850 0.335 -0.366
H12 0.554 -1.196 -1.840
H13 -1.934 -0.974 -2.025
H14 -1.944 0.209 -0.614
H15 -0.030 -1.515 1.140